**Conformers (computed, isolated molecules, atoms numbered as in the SMILES, hydrogens last, machine-learned potential, ±0.4 kJ/mol)**

CS(=O)(=O)[C@]1(S(N)(=O)=O)CC[C@@H]2CCCC[C@H]21:

conformer	shape	energy above the lowest (kJ/mol)
1	C1-S2-C5-S6 -75°; S2-C5-S6-N7 -69°; C5-S6-N7-H21 -146°; C11 on C12 equatorial; C5 on C17 equatorial; hydrogen bond N7-H···O4 2.22 Å	0.00
2	C1-S2-C5-S6 64°; S2-C5-S6-N7 58°; C5-S6-N7-H21 76°; C11 on C12 equatorial; C5 on C17 equatorial; hydrogen bond N7-H···O3 2.11 Å	2.71
3	C1-S2-C5-S6 68°; S2-C5-S6-N7 63°; C5-S6-N7-H21 152°; C11 on C12 equatorial; C5 on C17 equatorial; hydrogen bond N7-H···O3 2.21 Å	14.07
4	C1-S2-C5-S6 166°; S2-C5-S6-N7 -67°; C5-S6-N7-H21 -74°; C11 on C12 equatorial; C5 on C17 equatorial; hydrogen bond N7-H···O3 2.10 Å	20.18
5	C1-S2-C5-S6 164°; S2-C5-S6-N7 -72°; C5-S6-N7-H21 -148°; C11 on C12 equatorial; C5 on C17 equatorial; hydrogen bond N7-H···O3 2.23 Å	23.02

CS(=O)(=O)[C@]1(S(N)(=O)=O)CC[C@@H]2CCCC[C@@H]21:

conformer	shape	energy above the lowest (kJ/mol)
1	C1-S2-C5-S6 60°; S2-C5-S6-N7 62°; C5-S6-N7-H21 -48°; C11 on C12 axial; C5 on C17 equatorial; hydrogen bond N7-H···O3 2.08 Å	0.00
2	C1-S2-C5-S6 -67°; S2-C5-S6-N7 -60°; C5-S6-N7-H21 48°; C11 on C12 equatorial; C5 on C17 axial; hydrogen bond N7-H···O3 1.99 Å	2.36
3	C1-S2-C5-S6 61°; S2-C5-S6-N7 68°; C5-S6-N7-H21 156°; C11 on C12 axial; C5 on C17 equatorial; hydrogen bond N7-H···O3 2.21 Å	7.05
4	C1-S2-C5-S6 73°; S2-C5-S6-N7 69°; C5-S6-N7-H21 -78°; hydrogen bond N7-H···O4 2.19 Å	7.13
5	C1-S2-C5-S6 -58°; S2-C5-S6-N7 -63°; C5-S6-N7-H21 -79°; hydrogen bond N7-H···O4 2.09 Å	8.07